Electron affinities of radicals (calculated, isolated molecules, 298.15 K, machine-learned potential, ±2 kJ/mol):

radical: anion | electron affinity (kJ/mol)
CCOC(=O)CC[NH]: CCOC(=O)CC[NH-] | 97
CCOC(=O)[CH]CN: CCOC(=O)[CH-]CN | 169
[O]CCCCCC1CC1: [O-]CCCCCC1CC1 | 179
CCC(N)C[CH]C(=O)O: CCC(N)C[CH-]C(=O)O | 186
CC(=O)[CH]CCC(C)=O: CC(=O)[CH-]CCC(C)=O | 192
C[N]c1onnc1OC: C[N-]c1onnc1OC | 197
[CH2]C(=O)CCCC(C)=O: [CH2-]C(=O)CCCC(C)=O | 198
[O]C1CCC(O)C1: [O-]C1CCC(O)C1 | 241
O=C1[CH]C(S)CN1F: O=C1[CH-]C(S)CN1F | 244
O=C1CC([S])CN1F: O=C1CC([S-])CN1F | 276
FCOC1=CC=N[N]1: FCOc1ccn[n-]1 | 278
N#C[C]1CC(O)OC1=O: N#C[C-]1CC(O)OC1=O | 288
CCC(N)CCC([O])=O: CCC(N)CCC(=O)[O-] | 336
[C]#CC(C)O[N+](=O)[O-]: [C-]#CC(C)O[N+](=O)[O-] | 346